# Acidities of FC(F)(F)C1CCC(Br)C(S)C1 (calculated, isolated molecules, 298.15 K, ±0.5 kcal/mol)

ion formed	atom	deprotonation enthalpy (kcal/mol)
FC(F)(F)C1CCC(Br)C([S-])C1	S	334.2